## Computed isomers of C11H12BFO3 (gas phase, 298.15 K, from a machine-learned potential, ±0.011 eV)

isomer: enthalpy above the lowest of these (eV)
C=C(CO/C=C/B(O)O)c1ccc(F)cc1: 0.051
C=C(CO/C=C\B(O)O)c1ccc(F)cc1: 0.000